**Computed heats of reaction (isolated molecules, 298.15 K, ±0.7 kcal/mol)**

reaction	type	reaction enthalpy (kcal/mol)
O=C(CS)NC[N+](=O)[O-] + C (methane) → CCS + O=CNC[N+](=O)[O-]	exchange of groups with methane	9.7
O=C(CS)NC[N+](=O)[O-] + O (water) → NC[N+](=O)[O-] + O=C(O)CS	hydrolysis of the C(=O)-N bond	6.4
O=C1C=CCC(Cc2ccccc2)C1 + CN (methylamine) → CN=C1C=CCC(Cc2ccccc2)C1 + O (water)	imine formation with methylamine	-1.5
O=C1C=CCC(Cc2ccccc2)C1 + O[N+](=O)[O-] (nitric acid) → O=C1C=CCC(Cc2cccc([N+](=O)[O-])c2)C1 + O (water)	nitration of the aromatic ring with nitric acid	-30.4